## Tautomeric equilibria (calculated, gas phase, 298.15 K, ±0.4 kcal/mol)

tautomer A: tautomer B; ΔH (A to B) (kcal/mol); ΔG (A to B) (kcal/mol)
CSCC(=O)N(C)CS: CSC=C(O)N(C)CS; 16.9; 17.2
CSCN(C)C(=O)CS: CSCN(C)C(O)=CS; 19.5; 19.7
CSCN(C)C(=O)CS: CSCN(C)C(O)C=S; 27.1; 27.9
C#CCC(=O)N=C: C#CC=C(O)N=C; 4.6; 5.7
C#CCC=NC(C)=O: C#CCC=NC(=C)O; 14.8; 15.7
C=CC=NC(=O)CBr: C=CC=NC(O)=CBr; 9.6; 10.4
C=CCC(=O)N=C: C=CC=C(O)N=C; 7.8; 8.8